# Tautomeric equilibria (computed, isolated molecules, 298.15 K, ±0.4 kcal/mol)

{"tautomer_a": "C=CC(=CO)C(F)(F)F", "tautomer_b": "C=CC(C=O)C(F)(F)F", "delta_h_a_to_b_kcal_per_mol": -2.3, "delta_g_a_to_b_kcal_per_mol": -3.3}
{"tautomer_a": "C=CC(=CO)C1CCC1", "tautomer_b": "C=CC(C=O)C1CCC1", "delta_h_a_to_b_kcal_per_mol": -4.3, "delta_g_a_to_b_kcal_per_mol": -5.2}
{"tautomer_a": "C=CC(C=O)=CO", "tautomer_b": "C=CC(C=O)C=O", "delta_h_a_to_b_kcal_per_mol": 8.6, "delta_g_a_to_b_kcal_per_mol": 7.1}